Geometry, computed (isolated molecules, Å, at the energy minimum)

25
C8H13NO3
N 0.386 0.418 1.995
H 1.485 -1.056 -0.053
H 0.223 -1.658 1.920
H 2.169 0.924 1.852
H -0.282 -0.115 -2.869
C -0.328 -1.985 -0.864
H -1.573 0.860 -2.163
C -0.116 -0.799 1.343
O 2.557 1.674 1.351
O -0.611 1.340 0.038
C -0.868 0.056 -1.964
O 1.575 3.230 0.083
C 1.500 2.271 0.797
C 0.079 0.435 -0.832
C 0.409 -0.886 -0.082
H -2.286 -1.061 -0.778
C 0.146 1.619 1.177
H -0.060 0.527 2.894
H -1.951 -1.817 -2.333
C -1.505 -1.256 -1.514
H -0.410 2.364 1.745
H -1.210 -0.815 1.321
H -0.630 -2.814 -0.222
H 0.322 -2.391 -1.640
H 0.977 0.935 -1.201
SMILES: O=C(O)[C@@H]1NC[C@H]2CCC[C@H]2O1

30
C10H14N4O2
H -2.137 0.897 2.140
H -3.438 -1.830 1.752
H -0.840 2.207 0.244
C 0.758 0.382 -1.954
H -0.403 0.582 2.175
C 0.789 0.990 -0.573
N -2.243 -3.035 3.046
H 1.322 1.940 -0.664
H 2.415 -0.510 -3.074
C -2.548 -1.977 2.333
C -1.153 1.552 -1.847
H 2.099 0.400 1.099
O -0.038 1.271 -2.705
C -0.702 1.319 -0.375
N -0.589 -1.620 3.207
C 2.752 -0.329 -0.890
H 1.107 -0.899 0.447
C 2.222 0.188 -2.264
H 2.937 -1.401 -0.922
H 2.668 1.149 -2.522
H -1.981 0.883 -2.086
N -1.549 -1.087 2.423
C -1.358 0.203 1.817
O -1.869 -0.782 -0.295
H 3.697 0.149 -0.642
H -1.452 2.582 -2.023
N -1.017 -2.778 3.573
C -1.375 0.150 0.294
C 1.663 0.003 0.185
H 0.262 -0.599 -1.900
SMILES: O=C(Cn1cnnn1)[C@@H]1CO[C@H]2CCC[C@@H]21

30
C10H14N4O2
H -0.264 0.270 -3.785
N -1.362 2.231 -1.499
N -2.161 0.877 -3.016
N -0.337 1.679 -2.177
C 1.716 0.581 1.569
C -1.709 -1.131 1.444
H 1.789 1.591 1.967
C -0.852 0.850 -3.097
H 1.641 2.032 -2.725
O 2.671 0.331 -1.241
H -2.712 -1.551 1.477
H -0.022 1.110 0.418
C 0.645 -1.409 1.828
H 2.718 0.189 1.367
C -0.712 -1.867 2.340
H -1.775 -0.084 1.746
H -0.809 -2.945 2.193
C 0.856 0.473 0.305
C 1.620 0.847 -0.937
N -2.443 1.747 -2.010
H 1.080 -1.586 -0.325
C 0.434 -1.011 0.337
H 1.048 2.895 -1.285
C 1.040 1.948 -1.824
H -0.820 -1.654 3.401
H 1.432 -2.157 1.948
H -1.476 -0.549 -0.667
H -1.207 -2.253 -0.324
C -1.060 -1.243 0.064
O 1.029 -0.214 2.508
SMILES: O=C(Cn1cnnn1)[C@@H]1CO[C@H]2CCC[C@H]21

32
C9H20N2O
H 1.848 1.383 0.666
H -0.051 -1.859 0.938
C -1.839 -2.278 -0.727
H -2.027 3.552 -0.609
H -0.536 0.036 1.975
H -1.611 2.405 -1.895
H -1.141 -1.224 -3.000
C 1.341 0.030 3.047
H -0.850 4.012 -1.832
H 0.502 -0.768 -2.553
H -1.562 -3.328 -0.905
H 1.553 -1.022 2.851
H -2.183 -2.182 0.301
H 2.256 -1.009 0.659
C 0.388 0.618 2.017
H -0.639 0.725 -0.717
O 0.609 3.457 0.275
H 0.107 1.631 2.309
N -0.725 -1.374 -0.960
C -0.105 2.686 -0.350
H 0.045 -2.484 -2.599
H 0.844 -2.654 -0.352
H 2.291 0.567 3.045
C -1.220 3.180 -1.239
H 1.888 -0.440 -0.948
H 0.922 0.100 4.049
H -2.662 -2.024 -1.394
N 0.043 1.341 -0.297
C 0.378 -1.701 -0.053
C 0.987 0.715 0.613
C 1.450 -0.621 0.034
C -0.303 -1.470 -2.349
SMILES: CC[C@@H](CCN(C)C)NC(C)=O

21
C6H8N4O3
H 1.661 0.412 -0.195
O 2.283 -2.787 1.500
H -2.887 0.076 -0.076
N -1.857 -1.276 1.885
N 0.097 -1.303 0.740
N 0.029 1.380 -1.142
H -1.911 1.344 -1.745
C 0.119 -2.118 1.727
C -1.185 -0.778 0.863
C 0.454 1.934 -2.408
C 1.035 1.298 -0.107
C -1.809 0.122 -0.070
O -0.966 -2.198 2.468
H 0.980 2.876 -2.247
O 1.033 -3.786 2.983
H -0.413 2.116 -3.038
N 1.242 -2.971 2.102
H 1.124 1.251 -2.935
C -1.238 0.935 -0.999
H 1.658 2.190 -0.171
H 0.548 1.282 0.865
SMILES: CN(C)/C=C\c1noc([N+](=O)[O-])n1

13
C5H5NO2
O -0.948 -1.561 1.999
C 0.954 1.493 -1.656
C -1.076 -1.450 0.806
H 2.280 1.341 -0.055
H -2.290 -2.861 0.700
H -0.596 -0.468 -1.108
C 0.446 0.416 0.514
C -0.391 -0.454 -0.047
H 0.600 0.368 1.585
N 0.733 1.481 -2.790
O -1.883 -2.244 0.078
C 1.210 1.479 -0.217
H 0.961 2.460 0.192
SMILES: N#CC/C=C/C(=O)O